Isomers of C11H15F2N3OS (calculated, gas phase, 298.15 K, machine-learned potential, ±3 kJ/mol)

isomer,enthalpy above the lowest of these (kJ/mol)
CC(C)(C)[C@@H](Sc1nnnc2c1OCC2)C(F)F,171.7
C=C(F)[C@@H](NC(C)=O)[C@@H](F)Nc1scc(N)c1C,0.0